Calculated forces (±0.009 eV/Å), one bond to hydrogen stretched or pressed. Atoms in the order of the SMILES, hydrogens last

molecule	bond	relaxed length (Å)	length (Å)	force on H, away from its neighbour (eV/Å)	energy above the relaxed shape (eV)
CN(C)BC[N+](=O)[O-]	C3–H13	1.091	1.310	-3.848	0.518